## Bonds broken and formed, computed (gas phase, 298.15 K, bond dissociation enthalpies in kJ/mol, ±2 kJ/mol)

CC(C)c1cnc(C=O)cn1 + BrBr -> CC(C)c1cnc(Br)cn1 + O=CBr: ΔH -24 kJ/mol
  broken: C-C in CC(C)c1cnc(C=O)cn1 391, Br-Br in BrBr 192
  formed: C-Br in CC(C)c1cnc(Br)cn1 324, C-Br in O=CBr 283